Relaxed molecules: calculated positions (Å); atoms in the order of the SMILES, hydrogens last

COP(=O)(OC)O/C=C/CC1CC1

C1: at (3.764, 2.797, -0.522)
O2: at (2.607, 2.173, 0.057)
P3: at (1.299, 2.109, -0.801)
O4: at (1.451, 1.670, -2.183)
O5: at (0.691, 3.543, -0.600)
C6: at (-0.455, 3.903, -1.385)
O7: at (0.355, 1.208, 0.090)
C8: at (0.265, -0.157, -0.152)
C9: at (-0.269, -0.964, 0.754)
C10: at (-0.443, -2.432, 0.517)
C11: at (-1.896, -2.839, 0.540)
C12: at (-2.558, -3.100, 1.862)
C13: at (-2.266, -4.241, 0.924)
H14: at (3.612, 3.873, -0.582)
H15: at (3.951, 2.389, -1.512)
H16: at (4.593, 2.577, 0.141)
H17: at (-0.629, 4.958, -1.204)
H18: at (-0.258, 3.723, -2.439)
H19: at (-1.319, 3.326, -1.063)
H20: at (0.634, -0.471, -1.119)
H21: at (-0.621, -0.545, 1.689)
H22: at (0.010, -2.706, -0.437)
H23: at (0.083, -2.995, 1.293)
H24: at (-2.512, -2.369, -0.216)
H25: at (-3.588, -2.802, 1.992)
H26: at (-1.945, -3.014, 2.748)
H27: at (-1.461, -4.912, 1.186)
H28: at (-3.098, -4.705, 0.420)

Bonds of each atom but hydrogen, with their lengths:
C1: O2 1.436, H14 1.088, H15 1.087, H16 1.084
O2: C1 1.436, P3 1.566
P3: O2 1.566, O4 1.458, O5 1.570, O7 1.580
O4: P3 1.458
O5: P3 1.570, C6 1.435
C6: O5 1.435, H17 1.084, H18 1.087, H19 1.088
O7: P3 1.580, C8 1.389
C8: O7 1.389, C9 1.326, H20 1.082
C9: C8 1.326, C10 1.497, H21 1.083
C10: C9 1.497, C11 1.509, H22 1.091, H23 1.094
C11: C10 1.509, C12 1.501, C13 1.500, H24 1.083
C12: C11 1.501, C13 1.506, H25 1.080, H26 1.081
C13: C11 1.500, C12 1.506, H27 1.080, H28 1.078

Angles: C1–O2–P3 118°, O2–P3–O4 116°, O2–P3–O5 102°, O2–P3–O7 102°, O4–P3–O5 116°, O4–P3–O7 115°, O5–P3–O7 103°, P3–O5–C6 118°, P3–O7–C8 120°, O7–C8–C9 120°, C8–C9–C10 122°, C9–C10–C11 112°, C10–C11–C12 119°, C10–C11–C13 120°, C12–C11–C13 60°, C11–C12–C13 60°, C11–C13–C12 60°

C=C(C)/C=N/O

C1: at (-0.694, 0.175, -1.797)
C2: at (-0.205, -0.155, -0.593)
C3: at (0.112, -1.564, -0.199)
C4: at (0.031, 0.905, 0.379)
N5: at (0.504, 0.618, 1.533)
O6: at (0.649, 1.779, 2.300)
H7: at (-0.910, 1.203, -2.051)
H8: at (-0.886, -0.579, -2.548)
H9: at (-0.110, -2.246, -1.015)
H10: at (-0.466, -1.855, 0.677)
H11: at (1.162, -1.659, 0.072)
H12: at (-0.196, 1.936, 0.117)
H13: at (1.009, 1.442, 3.123)

Bonds of each atom but hydrogen, with their lengths:
C1: C2 1.341, H7 1.081, H8 1.081
C2: C1 1.341, C3 1.497, C4 1.457
C3: C2 1.497, H9 1.086, H10 1.089, H11 1.089
C4: C2 1.457, N5 1.280, H12 1.088
N5: C4 1.280, O6 1.399
O6: N5 1.399, H13 0.959

Angles: C1–C2–C3 123°, C1–C2–C4 119°, C3–C2–C4 118°, C2–C4–N5 120°, C4–N5–O6 110°

CC(=O)C/C=C\C(=O)OCC(F)(F)F

C1: at (3.023, 2.961, 0.998)
C2: at (2.405, 1.758, 1.658)
O3: at (2.748, 1.378, 2.755)
C4: at (1.327, 1.053, 0.857)
C5: at (0.836, -0.197, 1.509)
C6: at (-0.004, -1.093, 0.976)
C7: at (-0.575, -0.957, -0.370)
O8: at (-0.405, -0.045, -1.137)
O9: at (-1.345, -2.044, -0.659)
C10: at (-1.988, -2.033, -1.919)
C11: at (-3.451, -1.698, -1.735)
F12: at (-4.054, -1.667, -2.928)
F13: at (-4.077, -2.604, -0.985)
F14: at (-3.616, -0.510, -1.156)
H15: at (2.248, 3.651, 0.665)
H16: at (3.571, 2.644, 0.110)
H17: at (3.699, 3.457, 1.686)
H18: at (0.504, 1.756, 0.706)
H19: at (1.695, 0.860, -0.153)
H20: at (1.210, -0.375, 2.509)
H21: at (-0.297, -1.971, 1.534)
H22: at (-1.913, -3.030, -2.343)
H23: at (-1.542, -1.294, -2.581)

Bonds of each atom but hydrogen, with their lengths:
C1: C2 1.505, H15 1.090, H16 1.091, H17 1.085
C2: C1 1.505, O3 1.211, C4 1.517
O3: C2 1.211
C4: C2 1.517, C5 1.493, H18 1.093, H19 1.092
C5: C4 1.493, C6 1.339, H20 1.082
C6: C5 1.339, C7 1.468, H21 1.081
C7: C6 1.468, O8 1.204, O9 1.363
O8: C7 1.204
O9: C7 1.363, C10 1.415
C10: O9 1.415, C11 1.512, H22 1.086, H23 1.088
C11: C10 1.512, F12 1.337, F13 1.332, F14 1.332
F12: C11 1.337
F13: C11 1.332
F14: C11 1.332

Angles: C1–C2–O3 122°, C1–C2–C4 116°, O3–C2–C4 122°, C2–C4–C5 113°, C4–C5–C6 126°, C5–C6–C7 123°, C6–C7–O8 127°, C6–C7–O9 110°, O8–C7–O9 123°, C7–O9–C10 116°, O9–C10–C11 109°, C10–C11–F12 109°, C10–C11–F13 112°, C10–C11–F14 112°, F12–C11–F13 108°, F12–C11–F14 108°, F13–C11–F14 108°

C=C[C@H](O)/C=C/C(=O)B(O)O

C1: at (3.164, 0.389, 1.336)
C2: at (2.079, 0.996, 0.858)
C3: at (1.509, 0.711, -0.501)
O4: at (1.478, 1.897, -1.292)
C5: at (0.094, 0.242, -0.389)
C6: at (-0.280, -1.018, -0.642)
C7: at (-1.658, -1.505, -0.500)
O8: at (-1.912, -2.682, -0.763)
B9: at (-2.933, -0.640, -0.018)
O10: at (-2.854, 0.668, 0.331)
O11: at (-4.103, -1.309, 0.024)
H12: at (3.684, -0.362, 0.755)
H13: at (3.555, 0.618, 2.317)
H14: at (1.559, 1.748, 1.441)
H15: at (2.112, -0.063, -0.987)
H16: at (2.353, 2.290, -1.258)
H17: at (-0.632, 0.980, -0.069)
H18: at (0.439, -1.759, -0.975)
H19: at (-3.710, 1.020, 0.589)
H20: at (-3.941, -2.219, -0.256)

Bonds of each atom but hydrogen, with their lengths:
C1: C2 1.332, H12 1.083, H13 1.081
C2: C1 1.332, C3 1.501, H14 1.084
C3: C2 1.501, O4 1.426, C5 1.495, H15 1.095
O4: C3 1.426, H16 0.960
C5: C3 1.495, C6 1.338, H17 1.084
C6: C5 1.338, C7 1.468, H18 1.085
C7: C6 1.468, O8 1.232, B9 1.614
O8: C7 1.232
B9: C7 1.614, O10 1.356, O11 1.348
O10: B9 1.356, H19 0.961
O11: B9 1.348, H20 0.966

Angles: C1–C2–C3 123°, C2–C3–O4 111°, C2–C3–C5 111°, O4–C3–C5 106°, C3–C5–C6 123°, C5–C6–C7 124°, C6–C7–O8 119°, C6–C7–B9 126°, O8–C7–B9 114°, C7–B9–O10 123°, C7–B9–O11 115°, O10–B9–O11 121°

N#CC[C@H]1N[C@@H]1c1ccc(N)cc1

N1: at (-2.142, -3.215, -2.944)
C2: at (-2.276, -2.954, -1.826)
C3: at (-2.380, -2.615, -0.408)
C4: at (-1.137, -1.922, 0.109)
N5: at (0.196, -2.347, -0.309)
C6: at (-0.315, -1.033, -0.748)
C7: at (0.344, 0.179, -0.204)
C8: at (0.117, 1.420, -0.793)
C9: at (0.690, 2.575, -0.276)
C10: at (1.511, 2.512, 0.850)
N11: at (2.142, 3.660, 1.335)
C12: at (1.748, 1.267, 1.437)
C13: at (1.173, 0.117, 0.915)
H14: at (-3.251, -1.974, -0.263)
H15: at (-2.554, -3.536, 0.149)
H16: at (-1.195, -1.670, 1.160)
H17: at (0.132, -3.002, -1.083)
H18: at (-0.626, -0.962, -1.785)
H19: at (-0.514, 1.489, -1.669)
H20: at (0.509, 3.529, -0.755)
H21: at (2.398, 3.609, 2.308)
H22: at (1.652, 4.515, 1.135)
H23: at (2.397, 1.201, 2.301)
H24: at (1.378, -0.844, 1.365)

Bonds of each atom but hydrogen, with their lengths:
N1: C2 1.156
C2: N1 1.156, C3 1.462
C3: C2 1.462, C4 1.514, H14 1.091, H15 1.090
C4: C3 1.514, N5 1.460, C6 1.483, H16 1.082
N5: C4 1.460, C6 1.477, H17 1.016
C6: C4 1.483, N5 1.477, C7 1.483, H18 1.085
C7: C6 1.483, C8 1.392, C13 1.394
C8: C7 1.392, C9 1.389, H19 1.082
C9: C8 1.389, C10 1.395, H20 1.083
C10: C9 1.395, N11 1.397, C12 1.397
N11: C10 1.397, H21 1.007, H22 1.006
C12: C10 1.397, C13 1.388, H23 1.083
C13: C7 1.394, C12 1.388, H24 1.081

Angles: N1–C2–C3 177°, C2–C3–C4 112°, C3–C4–N5 121°, C3–C4–C6 122°, N5–C4–C6 60°, C4–N5–C6 61°, C4–C6–N5 59°, C4–C6–C7 122°, N5–C6–C7 118°, C6–C7–C8 120°, C6–C7–C13 121°, C8–C7–C13 118°, C7–C8–C9 121°, C8–C9–C10 120°, C9–C10–N11 121°, C9–C10–C12 119°, N11–C10–C12 121°, C10–C12–C13 121°, C7–C13–C12 121°

CC(=O)O/C=C\[C@H](C=O)Oc1ccccc1

C1: at (0.263, -1.652, 3.742)
C2: at (-0.092, -0.234, 3.428)
O3: at (-0.717, 0.517, 4.120)
O4: at (0.405, 0.109, 2.199)
C5: at (0.147, 1.389, 1.755)
C6: at (0.614, 1.790, 0.578)
C7: at (1.464, 0.962, -0.329)
C8: at (2.881, 1.510, -0.433)
O9: at (3.505, 1.904, 0.515)
O10: at (0.982, 0.952, -1.664)
C11: at (-0.118, 0.190, -1.950)
C12: at (-0.567, 0.266, -3.267)
C13: at (-1.658, -0.486, -3.670)
C14: at (-2.313, -1.319, -2.765)
C15: at (-1.863, -1.384, -1.455)
C16: at (-0.767, -0.631, -1.032)
H17: at (-0.166, -2.309, 2.989)
H18: at (-0.116, -1.909, 4.725)
H19: at (1.344, -1.773, 3.711)
H20: at (-0.445, 1.996, 2.420)
H21: at (0.387, 2.797, 0.259)
H22: at (1.556, -0.059, 0.054)
H23: at (3.298, 1.498, -1.454)
H24: at (-0.045, 0.915, -3.955)
H25: at (-1.998, -0.421, -4.693)
H26: at (-3.164, -1.906, -3.079)
H27: at (-2.365, -2.022, -0.741)
H28: at (-0.447, -0.691, -0.004)

Bonds of each atom but hydrogen, with their lengths:
C1: C2 1.495, H17 1.088, H18 1.084, H19 1.088
C2: C1 1.495, O3 1.197, O4 1.369
O3: C2 1.197
O4: C2 1.369, C5 1.379
C5: O4 1.379, C6 1.328, H20 1.078
C6: C5 1.328, C7 1.494, H21 1.080
C7: C6 1.494, C8 1.523, O10 1.419, H22 1.094
C8: C7 1.523, O9 1.201, H23 1.103
O9: C8 1.201
O10: C7 1.419, C11 1.368
C11: O10 1.368, C12 1.394, C16 1.392
C12: C11 1.394, C13 1.385, H24 1.080
C13: C12 1.385, C14 1.394, H25 1.080
C14: C13 1.394, C15 1.387, H26 1.080
C15: C14 1.387, C16 1.395, H27 1.081
C16: C11 1.392, C15 1.395, H28 1.078

Angles: C1–C2–O3 127°, C1–C2–O4 110°, O3–C2–O4 123°, C2–O4–C5 117°, O4–C5–C6 120°, C5–C6–C7 125°, C6–C7–C8 112°, C6–C7–O10 112°, C8–C7–O10 105°, C7–C8–O9 123°, C7–O10–C11 118°, O10–C11–C12 115°, O10–C11–C16 124°, C12–C11–C16 120°, C11–C12–C13 120°, C12–C13–C14 120°, C13–C14–C15 119°, C14–C15–C16 121°, C11–C16–C15 119°

C(=Cc1ccco1)=Cc1ccco1

C1: at (1.117, -0.401, 0.429)
C2: at (1.723, 0.339, -0.469)
C3: at (1.329, 0.431, -1.859)
C4: at (1.821, 1.170, -2.893)
C5: at (1.014, 0.855, -4.030)
C6: at (0.101, -0.050, -3.601)
O7: at (0.276, -0.322, -2.281)
C8: at (0.500, -1.139, 1.321)
C9: at (-0.611, -0.689, 2.134)
C10: at (-1.375, -1.334, 3.059)
C11: at (-2.333, -0.381, 3.524)
C12: at (-2.076, 0.765, 2.848)
O13: at (-1.030, 0.598, 1.997)
H14: at (2.576, 0.943, -0.180)
H15: at (2.649, 1.854, -2.842)
H16: at (1.102, 1.247, -5.028)
H17: at (-0.703, -0.574, -4.082)
H18: at (0.813, -2.165, 1.479)
H19: at (-1.266, -2.360, 3.363)
H20: at (-3.105, -0.529, 4.257)
H21: at (-2.521, 1.742, 2.855)

Bonds of each atom but hydrogen, with their lengths:
C1: C2 1.312, C8 1.312
C2: C1 1.312, C3 1.448, H14 1.084
C3: C2 1.448, C4 1.363, O7 1.362
C4: C3 1.363, C5 1.429, H15 1.075
C5: C4 1.429, C6 1.355, H16 1.076
C6: C5 1.355, O7 1.359, H17 1.073
O7: C3 1.362, C6 1.359
C8: C1 1.312, C9 1.448, H18 1.084
C9: C8 1.448, C10 1.362, O13 1.360
C10: C9 1.362, C11 1.429, H19 1.076
C11: C10 1.429, C12 1.355, H20 1.075
C12: C11 1.355, O13 1.359, H21 1.074
O13: C9 1.360, C12 1.359

Angles: C2–C1–C8 179°, C1–C2–C3 125°, C2–C3–C4 132°, C2–C3–O7 118°, C4–C3–O7 110°, C3–C4–C5 106°, C4–C5–C6 106°, C5–C6–O7 111°, C3–O7–C6 107°, C1–C8–C9 125°, C8–C9–C10 132°, C8–C9–O13 118°, C10–C9–O13 110°, C9–C10–C11 106°, C10–C11–C12 106°, C11–C12–O13 111°, C9–O13–C12 107°

C[S@](=O)C(=O)CC(=O)c1ccc([N+](=O)[O-])cc1

C1: at (-1.648, -0.069, 3.810)
S2: at (0.052, -0.490, 3.401)
O3: at (0.540, 0.451, 2.355)
C4: at (-0.400, -2.044, 2.488)
O5: at (-0.923, -2.957, 3.052)
C6: at (0.032, -1.982, 1.044)
C7: at (-0.750, -0.888, 0.329)
O8: at (-1.927, -0.741, 0.587)
C9: at (-0.090, -0.103, -0.752)
C10: at (1.268, 0.215, -0.720)
C11: at (1.831, 0.960, -1.746)
C12: at (1.019, 1.356, -2.797)
N13: at (1.618, 2.128, -3.897)
O14: at (2.807, 2.399, -3.816)
O15: at (0.890, 2.446, -4.824)
C16: at (-0.334, 1.059, -2.852)
C17: at (-0.889, 0.333, -1.810)
H18: at (-2.197, 0.108, 2.889)
H19: at (-2.067, -0.905, 4.369)
H20: at (-1.608, 0.822, 4.429)
H21: at (-0.216, -2.936, 0.578)
H22: at (1.106, -1.819, 0.988)
H23: at (1.875, -0.068, 0.126)
H24: at (2.873, 1.236, -1.741)
H25: at (-0.922, 1.396, -3.690)
H26: at (-1.942, 0.093, -1.804)

Bonds of each atom but hydrogen, with their lengths:
C1: S2 1.798, H18 1.087, H19 1.089, H20 1.086
S2: C1 1.798, O3 1.489, C4 1.858
O3: S2 1.489
C4: S2 1.858, O5 1.194, C6 1.509
O5: C4 1.194
C6: C4 1.509, C7 1.523, H21 1.090, H22 1.088
C7: C6 1.523, O8 1.214, C9 1.490
O8: C7 1.214
C9: C7 1.490, C10 1.395, C17 1.396
C10: C9 1.395, C11 1.387, H23 1.079
C11: C10 1.387, C12 1.386, H24 1.078
C12: C11 1.386, N13 1.471, C16 1.386
N13: C12 1.471, O14 1.222, O15 1.221
O14: N13 1.222
O15: N13 1.221
C16: C12 1.386, C17 1.386, H25 1.078
C17: C9 1.396, C16 1.386, H26 1.080

Angles: C1–S2–O3 109°, C1–S2–C4 94°, O3–S2–C4 105°, S2–C4–O5 121°, S2–C4–C6 111°, O5–C4–C6 128°, C4–C6–C7 109°, C6–C7–O8 119°, C6–C7–C9 119°, O8–C7–C9 121°, C7–C9–C10 122°, C7–C9–C17 117°, C10–C9–C17 120°, C9–C10–C11 120°, C10–C11–C12 118°, C11–C12–N13 119°, C11–C12–C16 123°, N13–C12–C16 119°, C12–N13–O14 118°, C12–N13–O15 117°, O14–N13–O15 125°, C12–C16–C17 118°, C9–C17–C16 120°